# Tautomeric equilibria, computed (isolated molecules, 298.15 K, ±1.7 kJ/mol)

tautomer A: tautomer B, ΔH (A to B) (kJ/mol), ΔG (A to B) (kJ/mol)
- CCc1c[nH]ccc1=N: CCc1cnccc1N, -60, -59